**Conformers, computed (gas phase, atoms numbered as in the SMILES, hydrogens last, machine-learned potential, ±0.004 eV)**

**CC(=O)N[C@@H]1CNC[C@H]2CCC[C@H]21**

| conformer | shape | energy above the lowest (eV) |
| --- | --- | --- |
| 1 | C1-C2-N4-C5 178°; C2-N4-C5-C6 -80°; N4 on C5 equatorial; C10 on C9 axial; C12 on C13 equatorial | 0.000 |
| 2 | C1-C2-N4-C5 -175°; C2-N4-C5-C6 -78°; N4 on C5 axial; C10 on C9 equatorial; C12 on C13 axial | 0.058 |
| 3 | C1-C2-N4-C5 177°; C2-N4-C5-C6 64°; N4 on C5 equatorial; C10 on C9 axial; C12 on C13 equatorial | 0.072 |
| 4 | C1-C2-N4-C5 -7°; C2-N4-C5-C6 -91°; N4 on C5 equatorial; C10 on C9 axial; C12 on C13 equatorial | 0.083 |
| 5 | C1-C2-N4-C5 173°; C2-N4-C5-C6 58°; N4 on C5 axial; C10 on C9 equatorial; C12 on C13 axial; hydrogen bond N7-H···O3 2.07 Å | 0.173 |

**CC(=O)N[C@@H]1CNCC[C@@H](CO)[C@@]1(C)OC(=O)c1ccsn1**

| conformer | shape | energy above the lowest (eV) |
| --- | --- | --- |
| 1 | C1-C2-N4-C5 11°; C2-N4-C5-C6 -132°; C9-C10-C11-O12 65°; C10-C11-O12-H38 -22°; C10-C13-O15-C16 -67°; hydrogen bond O12-H···N7 1.84 Å | 0.000 |
| 2 | C1-C2-N4-C5 -174°; C2-N4-C5-C6 -80°; C9-C10-C11-O12 -72°; C10-C11-O12-H38 167°; C10-C13-O15-C16 -155°; hydrogen bond N4-H···O17 1.96 Å | 0.097 |
| 3 | C1-C2-N4-C5 -171°; C2-N4-C5-C6 -76°; C9-C10-C11-O12 -168°; C10-C11-O12-H38 -169°; C10-C13-O15-C16 69° | 0.105 |
| 4 | C1-C2-N4-C5 -169°; C2-N4-C5-C6 -81°; C9-C10-C11-O12 -68°; C10-C11-O12-H38 -65°; C10-C13-O15-C16 -63° | 0.109 |
| 5 | C1-C2-N4-C5 13°; C2-N4-C5-C6 -134°; C9-C10-C11-O12 -55°; C10-C11-O12-H38 -171°; C10-C13-O15-C16 -67° | 0.188 |

**CC(=O)N[C@@H]1CNCC[C@H](CO)[C@@]1(C)OC(=O)c1ccsn1**

| conformer | shape | energy above the lowest (eV) |
| --- | --- | --- |
| 1 | C1-C2-N4-C5 -173°; C2-N4-C5-C6 -79°; C9-C10-C11-O12 143°; C10-C11-O12-H38 75°; C10-C13-O15-C16 -157°; hydrogen bond N4-H···O17 1.99 Å; hydrogen bond O12-H···N22 2.09 Å | 0.000 |
| 2 | C1-C2-N4-C5 -169°; C2-N4-C5-C6 -73°; C9-C10-C11-O12 147°; C10-C11-O12-H38 79°; C10-C13-O15-C16 -167°; hydrogen bond N4-H···O17 2.07 Å; hydrogen bond O12-H···N22 2.10 Å | 0.036 |
| 3 | C1-C2-N4-C5 169°; C2-N4-C5-C6 -129°; C9-C10-C11-O12 63°; C10-C11-O12-H38 71°; C10-C13-O15-C16 -169°; hydrogen bond N4-H···N7 2.13 Å | 0.072 |
| 4 | C1-C2-N4-C5 171°; C2-N4-C5-C6 -129°; C9-C10-C11-O12 -50°; C10-C11-O12-H38 180°; C10-C13-O15-C16 -171°; hydrogen bond N4-H···N7 2.14 Å | 0.133 |
| 5 | C1-C2-N4-C5 -10°; C2-N4-C5-C6 -119°; C9-C10-C11-O12 65°; C10-C11-O12-H38 -180°; C10-C13-O15-C16 -170° | 0.156 |

**CC(=O)N[C@@H]1CNCC[C@@H](Sc2ccncc2)C1**

| conformer | shape | energy above the lowest (eV) |
| --- | --- | --- |
| 1 | C1-C2-N4-C5 -178°; C2-N4-C5-C6 -172°; C9-C10-S11-C12 -163°; C10-S11-C12-C13 -174° | 0.000 |
| 2 | C1-C2-N4-C5 -175°; C2-N4-C5-C6 -69°; C9-C10-S11-C12 -173°; C10-S11-C12-C13 37° | 0.067 |
| 3 | C1-C2-N4-C5 177°; C2-N4-C5-C6 67°; C9-C10-S11-C12 -73°; C10-S11-C12-C13 137° | 0.119 |
| 4 | C1-C2-N4-C5 15°; C2-N4-C5-C6 -159°; C9-C10-S11-C12 -178°; C10-S11-C12-C13 21° | 0.128 |
| 5 | C1-C2-N4-C5 -176°; C2-N4-C5-C6 -73°; C9-C10-S11-C12 71°; C10-S11-C12-C13 -83° | 0.193 |

**CC(=O)N[C@@H]1CNCC[C@H](Sc2ccncc2)C1**

| conformer | shape | energy above the lowest (eV) |
| --- | --- | --- |
| 1 | C1-C2-N4-C5 -176°; C2-N4-C5-C6 -155°; C9-C10-S11-C12 166°; C10-S11-C12-C13 -9° | 0.000 |
| 2 | C1-C2-N4-C5 175°; C2-N4-C5-C6 -78°; C9-C10-S11-C12 172°; C10-S11-C12-C13 -11° | 0.012 |
| 3 | C1-C2-N4-C5 175°; C2-N4-C5-C6 -77°; C9-C10-S11-C12 67°; C10-S11-C12-C13 17° | 0.027 |
| 4 | C1-C2-N4-C5 -174°; C2-N4-C5-C6 -149°; C9-C10-S11-C12 67°; C10-S11-C12-C13 16° | 0.041 |
| 5 | C1-C2-N4-C5 176°; C2-N4-C5-C6 60°; C9-C10-S11-C12 171°; C10-S11-C12-C13 -12°; hydrogen bond N7-H···O3 2.14 Å | 0.063 |

**CC(=O)N[C@@H]1CNCC[C@H]1C#Cn1cccc1**

| conformer | shape | energy above the lowest (eV) |
| --- | --- | --- |
| 1 | C1-C2-N4-C5 -178°; C2-N4-C5-C6 -161°; N4 on C5 axial; C11 on C10 axial | 0.000 |
| 2 | C1-C2-N4-C5 -170°; C2-N4-C5-C6 -138°; N4 on C5 equatorial; C11 on C10 equatorial | 0.062 |
| 3 | C1-C2-N4-C5 -173°; C2-N4-C5-C6 -77°; N4 on C5 equatorial; C11 on C10 equatorial | 0.092 |
| 4 | C1-C2-N4-C5 -175°; C2-N4-C5-C6 -78°; N4 on C5 equatorial; C11 on C10 equatorial | 0.106 |
| 5 | C1-C2-N4-C5 25°; C2-N4-C5-C6 -145°; N4 on C5 equatorial; C11 on C10 equatorial | 0.128 |